## Calculated isomers of C7H13NOS (isolated molecules, 298.15 K, machine-learned potential, ±0.5 kcal/mol)

| isomer | enthalpy above the lowest of these (kcal/mol) |
| --- | --- |
| CSC1CCN(C=O)CC1 | 0.0 |
| CS[C@@H]1CCC(=O)[C@@H](N)C1 | 3.7 |
| CC(=O)[C@@H]1CSCCCN1 | 13.8 |
| CSCC(=O)NCC1CC1 | 16.4 |
| N[C@@H]1S[C@H]2CC[C@H]2[C@@H]1CO | 22.5 |
| C=CCCOC(=S)CCN | 31.2 |
| C=C[C@@H](N/C=C\SC)OC | 45.6 |
| C=C[C@@H](S)O/C=C/N(C)C | 55.8 |